## Reaction enthalpies from bond strengths (computed, isolated molecules, 298.15 K, bond dissociation enthalpies in kcal/mol, machine-learned potential, ±0.5 kcal/mol)

CC(C)BCc1ccccc1 + ClCl → Cl + CC(C)BC(Cl)c1ccccc1: ΔH -29.6 kcal/mol
  broken: H-C in CC(C)BCc1ccccc1 81.9, Cl-Cl in ClCl 57.8
  formed: H-Cl in Cl 103.0, C-Cl in CC(C)BC(Cl)c1ccccc1 66.3

O=[N+]([O-])c1c[nH]nn1 + C → Cc1c[nH]nn1 + O=[NH+][O-]: ΔH -3.7 kcal/mol
  broken: C-N in O=[N+]([O-])c1c[nH]nn1 73.9, C-H in C 104.7
  formed: C-C in Cc1c[nH]nn1 111.9, N-H in O=[NH+][O-] 70.4

CC(=O)Nn1cccc1 + S → Sn1cccc1 + CC(N)=O: ΔH -12.0 kcal/mol
  broken: N-N in CC(=O)Nn1cccc1 65.6, S-H in S 90.9
  formed: N-S in Sn1cccc1 56.9, N-H in CC(N)=O 111.6